## Calculated bond lengths and angles (gas phase, atoms numbered as in the SMILES, hydrogens last)

### C/C(S)=C\c1ccncc1

bond,length (Å)
C1-C2,1.497
C2-S3,1.766
C2=C4,1.344
C4-C5,1.468
C5:C6,1.396
C6:C7,1.387
C7:N8,1.336
N8:C9,1.335
C9:C10,1.389
C10:C5,1.396

angle,value (degrees)
C1-C2-S3,116.5
C1-C2-C4,126.4
S3-C2-C4,117.0
C2-C4-C5,126.5
C4-C5-C6,119.8
C4-C5-C10,123.5
C6-C5-C10,116.7
C5-C6-C7,119.5
C6-C7-N8,123.9
C7-N8-C9,116.4
N8-C9-C10,124.1
C9-C10-C5,119.4

### C/C([SiH3])=C\C#N

bond,length (Å)
C1-C2,1.501
C2-Si3,1.869
C2=C4,1.345
C4-C5,1.433
C5#N6,1.159

angle,value (degrees)
C1-C2-Si3,118.7
C1-C2-C4,122.4
Si3-C2-C4,118.9
C2-C4-C5,122.7
C4-C5-N6,179.9

### C/C([SiH3])=C\C(F)F

bond,length (Å)
C1-C2,1.506
C2-Si3,1.868
C2=C4,1.340
C4-C5,1.489
C5-F6,1.363
C5-F7,1.363

angle,value (degrees)
C1-C2-Si3,116.6
C1-C2-C4,125.0
Si3-C2-C4,118.3
C2-C4-C5,126.3
C4-C5-F6,109.5
C4-C5-F7,109.6
F6-C5-F7,106.4

### C/C([SiH3])=C/N

bond,length (Å)
C1-C2,1.510
C2-Si3,1.849
C2=C4,1.345
C4-N5,1.389

angle,value (degrees)
C1-C2-Si3,117.4
C1-C2-C4,119.1
Si3-C2-C4,123.5
C2-C4-N5,127.7

### C/C([SiH3])=C/N(C)C

bond,length (Å)
C1-C2,1.519
C2-Si3,1.860
C2=C4,1.352
C4-N5,1.381
N5-C6,1.449
N5-C7,1.443

angle,value (degrees)
C1-C2-Si3,113.0
C1-C2-C4,116.2
Si3-C2-C4,130.8
C2-C4-N5,131.7
C4-N5-C6,115.7
C4-N5-C7,119.6
C6-N5-C7,113.6

### C/C([SiH3])=C\S(C)(=O)=O

bond,length (Å)
C1-C2,1.504
C2-Si3,1.875
C2=C4,1.340
C4-S5,1.769
S5-C6,1.768
S5=O7,1.434
S5=O8,1.433

angle,value (degrees)
C1-C2-Si3,116.9
C1-C2-C4,125.7
Si3-C2-C4,117.4
C2-C4-S5,126.5
C4-S5-C6,103.6
C4-S5-O7,110.2
C4-S5-O8,106.2
C6-S5-O7,107.6
C6-S5-O8,107.8
O7-S5-O8,120.2